Tautomeric equilibria (calculated, isolated molecules, 298.15 K, ±0.014 to 0.04 eV):

tautomer A: tautomer B; ΔH (A to B) (eV); ΔG (A to B) (eV); B at equilibrium (%)
OCN=C(O)NCCl: O=C(NCO)NCCl; -0.650; -0.664; >99
OCNC(O)=NCCl: O=C(NCO)NCCl; -0.594; -0.618; >99
CC(C=C(O)O)C1CC1: CC(CC(=O)O)C1CC1; -1.149; -1.145; >99
CC(C)(C)C=CS: CC(C)(C)CC=S; 0.034; 0.036; 20
C=CC(NC=CB(O)O)=C(O)OC: C=CC(NC=CB(O)O)C(=O)OC; -0.754; -0.766; >99
[O-][N+](O)=CN=CCCl: O=[N+]([O-])CN=CCCl; -0.309; -0.340; >99
C=C(O)Oc1cccc(Br)n1: CC(=O)Oc1cccc(Br)n1; -0.902; -0.946; >99
OC(=Nc1cccc2cnccc12)N=c1cn[nH]cn1: O=C(Nc1cnncn1)Nc1cccc2cnccc12; -0.909; -0.911; >99
O=C(N=c1cn[nH]cn1)Nc1cccc2cnccc12: O=C(Nc1cnncn1)Nc1cccc2cnccc12; -0.492; -0.473; >99
OC(=Nc1cccc2cnccc12)Nc1cnncn1: O=C(Nc1cnncn1)Nc1cccc2cnccc12; -0.635; -0.634; >99
OC(=Nc1cccc2cnccc12)N=c1cnnc[nH]1: O=C(Nc1cnncn1)Nc1cccc2cnccc12; -0.795; -0.802; >99
O=C1OC(=CO)CC1=CO: O=CC1CC(C=O)C(=O)O1; -0.161; -0.213; >99
O=CC1CC(=CO)C(=O)O1: O=CC1CC(C=O)C(=O)O1; 0.065; 0.024; 28
O=CC1=C(O)OC(C=O)C1: O=CC1CC(C=O)C(=O)O1; -0.322; -0.363; >99
O=CC1CC(=CO)OC1=O: O=CC1CC(C=O)C(=O)O1; -0.224; -0.240; >99
CC(CC1CO1)OC(O)=CC1CC1: CC(CC1CO1)OC(=O)CC1CC1; -1.096; -1.133; >99
NC(O)=C1CCC(C2CC2)CC1: NC(=O)C1CCC(C2CC2)CC1; -1.062; -1.073; >99
N=C(O)C1CCC(C2CC2)CC1: NC(=O)C1CCC(C2CC2)CC1; -0.498; -0.535; >99
N#CCOC(O)C(=O)C(N)=O: N#CCOC(=O)C(O)C(N)=O; -0.637; -0.626; >99
N#CCOC(=O)C(O)=C(N)O: N#CCOC(=O)C(O)C(N)=O; -0.403; -0.397; >99
N#CCOC(O)=C(O)C(N)=O: N#CCOC(=O)C(O)C(N)=O; -0.559; -0.554; >99
N#CCOC(O)C(=O)C(=N)O: N#CCOC(=O)C(O)C(N)=O; -1.181; -1.174; >99
OC=Nc1cccnc1: O=CNc1cccnc1; -0.427; -0.427; >99